A relaxed molecule: computed positions (pm); atoms in the order of the SMILES, hydrogens last

## CC[C@@H]1CC[C@@H]1Oc1ccccc1

Positions:
C1 263.0 159.3 106.0
C2 171.1 56.1 42.1
C3 72.9 -1.9 142.5
C4 136.5 -105.4 239.0
C5 86.4 -218.4 146.0
C6 -12.3 -118.6 86.1
O7 -26.5 -131.2 -53.8
C8 -113.1 -46.8 -116.3
C9 -127.8 -65.7 -253.8
C10 -213.4 15.8 -326.0
C11 -285.4 116.9 -262.6
C12 -270.3 135.2 -126.0
C13 -184.2 54.2 -51.9
H14 319.3 116.1 188.9
H15 205.5 243.1 145.2
H16 334.5 198.4 33.9
H17 115.4 102.1 -39.8
H18 230.0 -24.4 -2.3
H19 16.8 78.7 189.9
H20 244.0 -98.0 254.1
H21 87.2 -107.2 336.0
H22 45.8 -308.6 191.0
H23 161.3 -245.6 71.8
H24 -110.4 -124.0 134.1
H25 -71.6 -144.8 -301.2
H26 -224.3 0.2 -432.4
H27 -352.1 180.2 -319.2
H28 -325.4 213.3 -75.4
H29 -173.2 70.9 54.2